# Vibrations of O=C=C(CB(O)O)c1ccc([N+](=O)[O-])cc1, C9H8BNO5, computed (gas phase, harmonic)

Vibrational wavenumbers, cm⁻¹: 33, 36, 46, 60, 70, 100, 115, 183, 228, 262, 299, 342, 374, 410, 418, 444, 490, 502, 532, 546, 560, 579, 629, 640, 694, 704, 749, 767, 795, 842, 855, 867, 870, 983, 993, 1017, 1028, 1034, 1037, 1132, 1136, 1163, 1212, 1225, 1280, 1322, 1346, 1377, 1383, 1400, 1442, 1452, 1467, 1540, 1579, 1643, 1649, 2166, 3035, 3079, 3173, 3199, 3234, 3234, 3851, 3852
Zero-point energy: 4.631 eV
Entropy at 298.15 K (vibrations below 60 cm^-1 counted as 60): 515.0 J/(mol K)
Rotational constants (GHz): 0.866, 0.287, 0.230